Bond dissociation enthalpies (calculated, isolated molecules, 298.15 K, machine-learned potential, ±0.5 kcal/mol)

**NC(Cl)C(=O)NCCl**

{"bond": "C-Cl", "radicals_formed": "N[CH]C(=O)NCCl + [Cl]", "bond_dissociation_enthalpy_kcal_per_mol": 68.1}
{"bond": "C-Cl", "radicals_formed": "[CH2]NC(=O)C(N)Cl + [Cl]", "bond_dissociation_enthalpy_kcal_per_mol": 77.4}
{"bond": "C-N", "radicals_formed": "[NH2] + O=C([CH]Cl)NCCl", "bond_dissociation_enthalpy_kcal_per_mol": 82.5}
{"bond": "C-H", "radicals_formed": "N[C](Cl)C(=O)NCCl + [H]", "bond_dissociation_enthalpy_kcal_per_mol": 82.9}
{"bond": "C-C", "radicals_formed": "N[CH]Cl + O=[C]NCCl", "bond_dissociation_enthalpy_kcal_per_mol": 83.1}
{"bond": "C-H", "radicals_formed": "NC(Cl)C(=O)N[CH]Cl + [H]", "bond_dissociation_enthalpy_kcal_per_mol": 94.8}
{"bond": "C-N", "radicals_formed": "[NH]C(=O)C(N)Cl + [CH2]Cl", "bond_dissociation_enthalpy_kcal_per_mol": 95.1}
{"bond": "C-N", "radicals_formed": "NC(Cl)[C]=O + [NH]CCl", "bond_dissociation_enthalpy_kcal_per_mol": 98.2}
{"bond": "N-H", "radicals_formed": "[NH]C(Cl)C(=O)NCCl + [H]", "bond_dissociation_enthalpy_kcal_per_mol": 106.3}
{"bond": "N-H", "radicals_formed": "NC(Cl)C(=O)[N]CCl + [H]", "bond_dissociation_enthalpy_kcal_per_mol": 109.9}

**CP(C)OC(=O)C1Cc2c(C#N)ncnc21**

{"bond": "C-O", "radicals_formed": "CP(C)[O] + N#Cc1ncnc2c1CC2[C]=O", "bond_dissociation_enthalpy_kcal_per_mol": 69.8}
{"bond": "C-P", "radicals_formed": "[CH3] + C[P]OC(=O)C1Cc2c(C#N)ncnc21", "bond_dissociation_enthalpy_kcal_per_mol": 75.2}
{"bond": "C-C", "radicals_formed": "CP(C)O[C]=O + N#Cc1ncnc2c1C[CH]2", "bond_dissociation_enthalpy_kcal_per_mol": 85.3}
{"bond": "C-H", "radicals_formed": "CP(C)OC(=O)[C]1Cc2c(C#N)ncnc21 + [H]", "bond_dissociation_enthalpy_kcal_per_mol": 91.1}
{"bond": "O-P", "radicals_formed": "C[P]C + N#Cc1ncnc2c1CC2C([O])=O", "bond_dissociation_enthalpy_kcal_per_mol": 91.6}
{"bond": "C-H", "radicals_formed": "CP(C)OC(=O)C1[CH]c2c(C#N)ncnc21 + [H]", "bond_dissociation_enthalpy_kcal_per_mol": 94.1}
{"bond": "C-H", "radicals_formed": "[CH2]P(C)OC(=O)C1Cc2c(C#N)ncnc21 + [H]", "bond_dissociation_enthalpy_kcal_per_mol": 99.8}
{"bond": "C-H", "radicals_formed": "CP(C)OC(=O)C1Cc2c(C#N)n[c]nc21 + [H]", "bond_dissociation_enthalpy_kcal_per_mol": 109.6}
{"bond": "C-C", "radicals_formed": "CP(C)OC(=O)C1Cc2[c]ncnc21 + [C]#N", "bond_dissociation_enthalpy_kcal_per_mol": 123.6}